**Electron affinities of radicals (calculated, gas phase, 298.15 K, machine-learned potential, ±2 kJ/mol)**

radical: anion; electron affinity (kJ/mol)
N#C[CH]C1C=CCC1: N#C[CH-]C1C=CCC1; 144
CC(=O)C1CCC(=O)[C](O)C1: CC(=O)C1CCC(=O)[C-](O)C1; 147
CC(=O)[C]1CCC(C(=O)O)CC1: CC(=O)[C-]1CCC(C(=O)O)CC1; 164
CC(=O)C1CC[C](C(=O)O)CC1: CC(=O)C1CC[C-](C(=O)O)CC1; 173
[O]OC1CCCC(O)C1: [O-]OC1CCCC(O)C1; 192
CC(=O)[C]1CCC(=O)C(O)C1: CC(=O)[C-]1CCC(=O)C(O)C1; 199
[CH2]C(=O)C1CCC(C(=O)O)CC1: [CH2-]C(=O)C1CCC(C(=O)O)CC1; 199
CS(=O)(=O)[CH]CCS: CS(=O)(=O)[CH-]CCS; 214
CC(=O)C1C[CH]C(=O)C(O)C1: CC(=O)C1C[CH-]C(=O)C(O)C1; 216
[CH2]C(=O)C1CCC(=O)C(O)C1: [CH2-]C(=O)C1CCC(=O)C(O)C1; 220
[CH2]S(=O)(=O)CCCS: [CH2-]S(=O)(=O)CCCS; 237
CC(=O)C1CCC(=O)C([O])C1: CC(=O)C1CCC(=O)C([O-])C1; 244
NC(=O)c1cccc(C(=O)[CH]c2ccccc2)c1: NC(=O)c1cccc(C(=O)[CH-]c2ccccc2)c1; 245
CS(=O)(=O)CCC[S]: CS(=O)(=O)CCC[S-]; 256
C=CCCC(O)C([O])CCO: C=CCCC(O)C([O-])CCO; 270
C=CCCC([O])C(O)CCO: C=CCCC([O-])C(O)CCO; 298
[NH]C(=O)c1cccc(C(=O)Cc2ccccc2)c1: [NH-]C(=O)c1cccc(C(=O)Cc2ccccc2)c1; 324
CC(=O)C1CCC(C([O])=O)CC1: CC(=O)C1CCC(C(=O)[O-])CC1; 353